## Bonds broken and formed (computed, isolated molecules, 298.15 K, bond dissociation enthalpies in kJ/mol, ±2 kJ/mol)

N#Cc1cocc1Br + chlorine, ClCl → N#Cc1coc(Cl)c1Br + hydrogen chloride, Cl: ΔH -105.3 kJ/mol
  broken: C-H in N#Cc1cocc1Br 512.4, Cl-Cl in chlorine, ClCl 242.0
  formed: C-Cl in N#Cc1coc(Cl)c1Br 428.6, H-Cl in hydrogen chloride, Cl 431.1